Effects of one substituent, calculated (isolated molecules, 298.15 K, ±0.5 kcal/mol):

**Bond dissociation enthalpy**

substituent: molecule; product; bond dissociation enthalpy (kcal/mol)
carboxymethyl: C#Cc1cccc(CCC(=O)O)c1; C#Cc1[c]ccc(CCC(=O)O)c1 + [H]; 114.2
methoxymethyl: C#Cc1cccc(CCOC)c1; C#Cc1[c]ccc(CCOC)c1 + [H]; 114.2
phenyl: C#Cc1cccc(Cc2ccccc2)c1; C#Cc1[c]ccc(Cc2ccccc2)c1 + [H]; 114.2
allyl: C#Cc1cccc(CCC=C)c1; C#Cc1[c]ccc(CCC=C)c1 + [H]; 114.2
H: C#Cc1cccc(C)c1; C#Cc1[c]ccc(C)c1 + [H]; 114.2
propargyl: C#CCCc1cccc(C#C)c1; C#CCCc1cc[c]c(C#C)c1 + [H]; 114.2
hydroxymethyl: C#Cc1cccc(CCO)c1; C#Cc1[c]ccc(CCO)c1 + [H]; 114.3
carboxy: C#Cc1cccc(CC(=O)O)c1; C#Cc1[c]ccc(CC(=O)O)c1 + [H]; 114.3
cyanomethyl: C#Cc1cccc(CCC#N)c1; C#Cc1[c]ccc(CCC#N)c1 + [H]; 114.3
fluoromethyl: C#Cc1cccc(CCF)c1; C#Cc1[c]ccc(CCF)c1 + [H]; 114.3
chloromethyl: C#Cc1cccc(CCCl)c1; C#Cc1[c]ccc(CCCl)c1 + [H]; 114.3
formyl: C#Cc1cccc(CC=O)c1; C#Cc1[c]ccc(CC=O)c1 + [H]; 114.3

substituent: molecule; product; bond dissociation enthalpy (kcal/mol)
ethynyl: C#CC(N)C(=O)NCBr; C#C[CH]N + O=[C]NCBr; 70.7
cyano: N#CC(N)C(=O)NCBr; N#C[CH]N + O=[C]NCBr; 70.7
phenyl: NC(C(=O)NCBr)c1ccccc1; N[CH]c1ccccc1 + O=[C]NCBr; 72.5
carbamoyl: NC(=O)C(N)C(=O)NCBr; N[CH]C(N)=O + O=[C]NCBr; 77.6
trifluoromethyl: NC(C(=O)NCBr)C(F)(F)F; N[CH]C(F)(F)F + O=[C]NCBr; 79.7
methylsulfonyl: CS(=O)(=O)C(N)C(=O)NCBr; CS(=O)(=O)[CH]N + O=[C]NCBr; 81.7
tert-butyl: CC(C)(C)C(N)C(=O)NCBr; CC(C)(C)[CH]N + O=[C]NCBr; 84.3
cyclopropyl: NC(C(=O)NCBr)C1CC1; N[CH]C1CC1 + O=[C]NCBr; 84.4
amino: NC(N)C(=O)NCBr; N[CH]N + O=[C]NCBr; 85.1
cyclobutyl: NC(C(=O)NCBr)C1CCC1; N[CH]C1CCC1 + O=[C]NCBr; 85.2
hydroxymethyl: NC(CO)C(=O)NCBr; N[CH]CO + O=[C]NCBr; 86.8
fluoro: NC(F)C(=O)NCBr; N[CH]F + O=[C]NCBr; 86.8

**Deprotonation enthalpy**

substituent: molecule; product; deprotonation enthalpy (kcal/mol)
nitro: CC(CS)[N+](=O)[O-]; C[C-](CS)[N+](=O)[O-]; 347.6
formyl: CC(C=O)CS; C[C-](C=O)CS; 355.5
methylsulfonyl: CC(CS)S(C)(=O)=O; C[C-](CS)S(C)(=O)=O; 359.8
carboxy: CC(CS)C(=O)O; C[C-](CS)C(=O)O; 360.0
acetyl: CC(=O)C(C)CS; CC(=O)[C-](C)CS; 360.1
methoxycarbonyl: COC(=O)C(C)CS; COC(=O)[C-](C)CS; 363.8
carbamoyl: CC(CS)C(N)=O; C[C-](CS)C(N)=O; 367.3